One bond to hydrogen stretched or pressed: calculated positions (Å) and forces (eV/Å, ±0.009); atoms in the order of the SMILES, hydrogens last

molecule	bond	relaxed length (Å)	length (Å)	force on H, away from its neighbour (eV/Å)	energy above the relaxed shape (eV)
CC#C[C@@H]1C=CCC[C@@H]1F	C9–H21	1.092	1.421	-4.275	0.959
O=C(Cc1ccco1)O/N=C/C1CC1	C13–H23	1.080	0.950	6.725	0.385

CC#C[C@@H]1C=CCC[C@@H]1F

atom	x (Å)	y (Å)	z (Å)	Fx (eV/Å)	Fy (eV/Å)	Fz (eV/Å)
C1	2.288	-0.886	2.830	-0.002	-0.046	0.005
C2	1.120	-0.515	2.038	0.018	-0.001	0.005
C3	0.155	-0.195	1.389	0.014	0.049	-0.039
C4	-1.014	0.167	0.581	-0.313	0.100	-0.100
C5	-1.423	-0.985	-0.311	0.011	0.016	0.014
C6	-1.192	-1.009	-1.624	0.016	-0.001	-0.038
C7	-0.497	0.094	-2.370	-0.004	-0.032	-0.006
C8	0.184	1.078	-1.422	-0.376	0.220	-0.163
C9	-0.755	1.397	-0.285	-2.835	1.404	-1.014
F10	-0.233	2.417	0.497	-0.302	-0.271	-0.311
H11	2.178	-0.552	3.860	0.002	0.005	0.005
H12	2.425	-1.967	2.834	-0.004	0.035	-0.004
H13	3.188	-0.431	2.420	0.004	0.002	-0.001
H14	-1.838	0.398	1.260	0.008	-0.003	0.007
H15	-1.908	-1.822	0.173	-0.001	0.000	0.009
H16	-1.522	-1.867	-2.197	0.005	0.016	0.008
H17	-1.228	0.618	-2.994	0.015	0.015	0.029
H18	0.234	-0.333	-3.058	0.006	-0.006	0.014
H19	0.454	1.996	-1.941	0.004	-0.015	0.011
H20	1.093	0.642	-1.008	0.001	-0.026	0.089
H21	-1.998	1.863	-0.791	3.735	-1.463	1.481

O=C(Cc1ccco1)O/N=C/C1CC1

atom	x (Å)	y (Å)	z (Å)	Fx (eV/Å)	Fy (eV/Å)	Fz (eV/Å)
O1	1.538	-2.802	0.734	-0.014	0.006	0.003
C2	0.606	-2.077	0.916	0.018	-0.010	0.003
C3	-0.675	-2.482	1.622	-0.007	-0.002	0.007
C4	-1.899	-1.777	1.173	0.021	-0.026	-0.008
C5	-2.759	-0.922	1.777	-0.006	0.015	0.019
C6	-3.747	-0.582	0.797	0.029	-0.021	-0.017
C7	-3.405	-1.260	-0.325	-0.008	-0.002	-0.013
O8	-2.282	-1.998	-0.115	-0.021	0.019	-0.004
O9	0.537	-0.767	0.562	0.008	0.013	-0.002
N10	1.753	-0.288	-0.004	-0.008	-0.004	0.001
C11	1.525	0.861	-0.507	-0.006	0.004	-0.024
C12	2.616	1.607	-1.134	0.033	0.049	0.015
C13	2.287	2.471	-2.328	6.217	-0.048	2.005
C14	2.598	3.113	-1.016	0.059	-0.027	0.012
H15	-0.528	-2.284	2.684	-0.002	0.003	0.004
H16	-0.767	-3.559	1.498	0.003	-0.007	-0.005
H17	-2.693	-0.573	2.793	-0.002	0.000	-0.001
H18	-4.592	0.071	0.914	-0.015	0.012	0.000
H19	-3.836	-1.330	-1.307	0.005	0.000	0.016
H20	0.527	1.298	-0.478	0.001	-0.002	0.007
H21	3.574	1.113	-1.121	0.020	-0.009	0.013
H22	3.026	2.521	-3.111	0.081	-0.006	0.044
H23	1.384	2.479	-2.624	-6.399	0.053	-2.068
H24	3.549	3.605	-0.896	0.003	-0.010	0.009
H25	1.782	3.554	-0.462	-0.008	-0.001	-0.016